## Bond dissociation enthalpies (calculated, isolated molecules, 298.15 K, from a machine-learned potential, ±0.02 eV)

### CC(=O)OPCB(O)O

bond,radicals formed,bond dissociation enthalpy (eV)
B-O,CC(=O)OPC[B]O + [OH],6.428
O-H,CC(=O)OPCB([O])O + [H],4.938
C-B,[CH2]POC(C)=O + O[B]O,4.466
C-H,[CH2]C(=O)OPCB(O)O + [H],4.187
C-C,[CH3] + O=[C]OPCB(O)O,4.045
C-H,CC(=O)OP[CH]B(O)O + [H],4.014
O-P,CC([O])=O + OB(O)C[PH],3.698
P-H,CC(=O)O[P]CB(O)O + [H],3.347
C-P,CC(=O)O[PH] + [CH2]B(O)O,3.072
C-O,C[C]=O + [O]PCB(O)O,2.869

### CSC(O)(C#N)CS

bond,radicals formed,bond dissociation enthalpy (eV)
C-C,CS[C](O)CS + [C]#N,4.665
O-H,CSC([O])(C#N)CS + [H],4.486
C-H,[CH2]SC(O)(C#N)CS + [H],4.181
C-H,CSC(O)(C#N)[CH]S + [H],4.144
S-H,CSC(O)(C#N)C[S] + [H],3.788
C-O,CS[C](C#N)CS + [OH],3.459
C-S,[CH3] + N#CC(O)([S])CS,3.388
C-S,[CH2]C(O)(C#N)SC + [SH],3.344
C-C,CS[C](O)C#N + [CH2]S,3.102
C-S,C[S] + N#C[C](O)CS,2.623